Conformers of CC(=O)[C@@H]1CC[C@@]2(C(N)=O)CCC[C@H]2SC1 (calculated, gas phase, atoms numbered as in the SMILES, hydrogens last, ±0.004 eV)

conformer: shape, ΔE (eV)
- 1: C1-C2-C4-C5 -150°; C6-C7-C8-N9 52°; C7-C8-N9-H25 -176°, 0.000
- 2: C1-C2-C4-C5 44°; C6-C7-C8-N9 74°; C7-C8-N9-H25 4°, 0.009
- 3: C1-C2-C4-C5 -147°; C6-C7-C8-N9 59°; C7-C8-N9-H25 11°, 0.046
- 4: C1-C2-C4-C5 -88°; C6-C7-C8-N9 -133°; C7-C8-N9-H25 -174°, 0.047
- 5: C1-C2-C4-C5 44°; C6-C7-C8-N9 69°; C7-C8-N9-H25 11°, 0.054